Calculated enthalpies of isomers (isolated molecules, 298.15 K)

C11H13NO (±0.6 kcal/mol)

isomer	relative enthalpy (kcal/mol)
c1cc2c(c3c1NCCC3)CCO2	26.8
CC(=O)N[C@H]1CCc2ccccc21	6.3
c1ccc2c(c1)C[C@H]1COCN[C@@H]21	32.1
NC(=O)c1cccc2c1CCCC2	1.3
C(=C\[C@H]1Cc2c[nH]cc2O1)/C1CC1	80.2
CC(=O)[C@H]1CCCc2ccncc21	19.4
O=C(CN1CCC1)c1ccccc1	53.5
CCOc1cc2cc(C)ccc2[nH]1	24.1
c1ccc2c(c1)C[C@H]1CCN[C@H]1O2	25.1
c1c2c(nc3c1OCC3)CCCC2	23.2
NC(=O)[C@H]1CCCc2ccccc21	0.0
c1c[nH]c(CCCc2ccco2)c1	39.6

C6H8F3NO (±0.2 kcal/mol)

isomer	relative enthalpy (kcal/mol)
FC(F)(F)O[N@]1C[C@H]1C1CC1	0.0
FC(F)(F)O[N@]1C[C@@H]1C1CC1	1.9

C8H12O2 (±0.2 kcal/mol)

isomer	relative enthalpy (kcal/mol)
C=C[C@H]1CC[C@H]1OC(C)=O	0.5
C=C[C@H]1CC[C@@H]1OC(C)=O	0.0

C19H26O3 (±0.9 kcal/mol)

isomer	relative enthalpy (kcal/mol)
O=C(C[C@H]1CCC[C@H]2[C@H]1CC[C@H]1CCCO[C@@H]12)c1ccoc1	22.1
COC(=O)c1ccc(CC(=O)[C@H]2CCC[C@H](C(C)C)C2)cc1	0.0